# Conformers, calculated (gas phase, atoms numbered as in the SMILES, hydrogens last, ±0.1 kcal/mol)

## O=C(CF)NCCl

conformer  shape                                                   energy above the lowest (kcal/mol)
1          O1-C2-C3-F4 -178°; O1-C2-N5-C6 8°; C2-N5-C6-Cl7 91°     0.00
2          O1-C2-C3-F4 -136°; O1-C2-N5-C6 -160°; C2-N5-C6-Cl7 73°  4.95
3          O1-C2-C3-F4 14°; O1-C2-N5-C6 14°; C2-N5-C6-Cl7 88°      5.11
4          O1-C2-C3-F4 149°; O1-C2-N5-C6 -175°; C2-N5-C6-Cl7 91°   6.46

## O=C(Nc1cccc(NO)c1)c1ccccn1

conformer  shape                                                                                                                        energy above the lowest (kcal/mol)
1          O1-C2-N3-C4 0°; C2-N3-C4-C5 178°; C7-C8-N9-O10 -26°; C8-N9-O10-H23 122°; O1-C2-C12-C13 0°; hydrogen bond N3-H···N17 2.11 Å   0.00
2          O1-C2-N3-C4 1°; C2-N3-C4-C5 -1°; C7-C8-N9-O10 -160°; C8-N9-O10-H23 -123°; O1-C2-C12-C13 0°; hydrogen bond N3-H···N17 2.11 Å  0.41
3          O1-C2-N3-C4 1°; C2-N3-C4-C5 -1°; C7-C8-N9-O10 -26°; C8-N9-O10-H23 121°; O1-C2-C12-C13 -1°; hydrogen bond N3-H···N17 2.10 Å   0.94
4          O1-C2-N3-C4 1°; C2-N3-C4-C5 -178°; C7-C8-N9-O10 29°; C8-N9-O10-H23 53°; O1-C2-C12-C13 0°; hydrogen bond N3-H···N17 2.11 Å    2.26

## C[C@@H]1COC(=O)[C@@H]1C(C)(C)C

conformer  shape              energy above the lowest (kcal/mol)
1          C5-C7-C8-C9 -173°  0.00
2          C5-C7-C8-C9 58°    2.17

## CC(=O)Oc1cc(C(C)C)no1

conformer  shape                                                  energy above the lowest (kcal/mol)
1          C1-C2-O4-C5 -180°; C2-O4-C5-C6 -1°; C6-C7-C8-C9 62°    0.00
2          C1-C2-O4-C5 180°; C2-O4-C5-C6 2°; C6-C7-C8-C9 117°     1.21
3          C1-C2-O4-C5 -176°; C2-O4-C5-C6 -100°; C6-C7-C8-C9 61°  1.43
4          C1-C2-O4-C5 177°; C2-O4-C5-C6 97°; C6-C7-C8-C9 177°    1.85
5          C1-C2-O4-C5 -4°; C2-O4-C5-C6 115°; C6-C7-C8-C9 66°     4.07

## CP(C)CO/C=C/CCl

conformer  shape                                                                   energy above the lowest (kcal/mol)
1          C1-P2-C4-O5 52°; P2-C4-O5-C6 180°; C4-O5-C6-C7 1°; C6-C7-C8-Cl9 113°    0.00
2          C1-P2-C4-O5 175°; P2-C4-O5-C6 179°; C4-O5-C6-C7 1°; C6-C7-C8-Cl9 113°   1.37
3          C1-P2-C4-O5 53°; P2-C4-O5-C6 98°; C4-O5-C6-C7 -1°; C6-C7-C8-Cl9 111°    1.49
4          C1-P2-C4-O5 51°; P2-C4-O5-C6 180°; C4-O5-C6-C7 0°; C6-C7-C8-Cl9 0°      1.74
5          C1-P2-C4-O5 172°; P2-C4-O5-C6 80°; C4-O5-C6-C7 -3°; C6-C7-C8-Cl9 -114°  1.80

## O=C[C@@H]1CNCC[C@@H]1C(F)F

conformer  shape                                                                      energy above the lowest (kcal/mol)
1          O1-C2-C3-C4 137°; C7-C8-C9-F10 66°; C2 on C3 axial; C9 on C8 equatorial    0.00
2          O1-C2-C3-C4 114°; C7-C8-C9-F10 -177°; C2 on C3 axial; C9 on C8 equatorial  1.17
3          O1-C2-C3-C4 19°; C7-C8-C9-F10 -59°; C2 on C3 axial; C9 on C8 equatorial    2.13
4          O1-C2-C3-C4 11°; C7-C8-C9-F10 64°; C2 on C3 axial; C9 on C8 equatorial     2.93